Bond strengths, computed (isolated molecules, 298.15 K, some bonds left out, ±0.5 kcal/mol)

O=C(C[N+](=O)[O-])OCF

{"bond": "C-C", "radicals_formed": "O=[C]OCF + [CH2][N+](=O)[O-]", "bond_dissociation_enthalpy_kcal_per_mol": 87.3}
{"bond": "C-O", "radicals_formed": "O=[C]C[N+](=O)[O-] + [O]CF", "bond_dissociation_enthalpy_kcal_per_mol": 93.8}
{"bond": "C-O", "radicals_formed": "[O]C(=O)C[N+](=O)[O-] + [CH2]F", "bond_dissociation_enthalpy_kcal_per_mol": 96.4}
{"bond": "C-F", "radicals_formed": "[CH2]OC(=O)C[N+](=O)[O-] + fluorine atom, [F]", "bond_dissociation_enthalpy_kcal_per_mol": 114.8}
{"bond": "C-H", "radicals_formed": "O=C([CH][N+](=O)[O-])OCF + hydrogen atom, [H]", "bond_dissociation_enthalpy_kcal_per_mol": 99.1}
{"bond": "C-H", "radicals_formed": "O=C(C[N+](=O)[O-])O[CH]F + hydrogen atom, [H]", "bond_dissociation_enthalpy_kcal_per_mol": 102.4}
{"bond": "C-N", "radicals_formed": "[CH2]C(=O)OCF + O=[N+][O-]", "bond_dissociation_enthalpy_kcal_per_mol": 50.6}

O=C(C[N+](=O)[O-])OC[N+](=O)[O-]

{"bond": "C-C", "radicals_formed": "O=[C]OC[N+](=O)[O-] + [CH2][N+](=O)[O-]", "bond_dissociation_enthalpy_kcal_per_mol": 89.9}
{"bond": "C-O", "radicals_formed": "O=[C]C[N+](=O)[O-] + [O]C[N+](=O)[O-]", "bond_dissociation_enthalpy_kcal_per_mol": 97.4}
{"bond": "C-O", "radicals_formed": "[O]C(=O)C[N+](=O)[O-] + [CH2][N+](=O)[O-]", "bond_dissociation_enthalpy_kcal_per_mol": 89.2}
{"bond": "C-H", "radicals_formed": "O=C([CH][N+](=O)[O-])OC[N+](=O)[O-] + hydrogen atom, [H]", "bond_dissociation_enthalpy_kcal_per_mol": 99.2}
{"bond": "C-H", "radicals_formed": "O=C(C[N+](=O)[O-])O[CH][N+](=O)[O-] + hydrogen atom, [H]", "bond_dissociation_enthalpy_kcal_per_mol": 101.2}
{"bond": "C-N", "radicals_formed": "[CH2]C(=O)OC[N+](=O)[O-] + O=[N+][O-]", "bond_dissociation_enthalpy_kcal_per_mol": 49.9}
{"bond": "C-N", "radicals_formed": "[CH2]OC(=O)C[N+](=O)[O-] + O=[N+][O-]", "bond_dissociation_enthalpy_kcal_per_mol": 57.9}

O=C(Cc1ccc([N+](=O)[O-])cc1)OCC1CO1

{"bond": "C-C", "radicals_formed": "O=[C]OCC1CO1 + [CH2]c1ccc([N+](=O)[O-])cc1", "bond_dissociation_enthalpy_kcal_per_mol": 80.9}
{"bond": "C-C", "radicals_formed": "[CH2]C(=O)OCC1CO1 + O=[N+]([O-])c1cc[c]cc1", "bond_dissociation_enthalpy_kcal_per_mol": 100.0}
{"bond": "C-O", "radicals_formed": "O=[C]Cc1ccc([N+](=O)[O-])cc1 + [O]CC1CO1", "bond_dissociation_enthalpy_kcal_per_mol": 101.4}
{"bond": "C-O", "radicals_formed": "[O]C(=O)Cc1ccc([N+](=O)[O-])cc1 + [CH2]C1CO1", "bond_dissociation_enthalpy_kcal_per_mol": 87.7}
{"bond": "C-C", "radicals_formed": "[CH2]OC(=O)Cc1ccc([N+](=O)[O-])cc1 + [CH]1CO1", "bond_dissociation_enthalpy_kcal_per_mol": 96.1}
{"bond": "C-H", "radicals_formed": "O=C([CH]c1ccc([N+](=O)[O-])cc1)OCC1CO1 + hydrogen atom, [H]", "bond_dissociation_enthalpy_kcal_per_mol": 85.5}
{"bond": "C-H", "radicals_formed": "O=C(Cc1[c]cc([N+](=O)[O-])cc1)OCC1CO1 + hydrogen atom, [H]", "bond_dissociation_enthalpy_kcal_per_mol": 114.4}
{"bond": "C-H", "radicals_formed": "O=C(Cc1c[c]c([N+](=O)[O-])cc1)OCC1CO1 + hydrogen atom, [H]", "bond_dissociation_enthalpy_kcal_per_mol": 115.7}
{"bond": "C-H", "radicals_formed": "O=C(Cc1ccc([N+](=O)[O-])cc1)O[CH]C1CO1 + hydrogen atom, [H]", "bond_dissociation_enthalpy_kcal_per_mol": 96.9}
{"bond": "C-H", "radicals_formed": "O=C(Cc1ccc([N+](=O)[O-])cc1)OC[C]1CO1 + hydrogen atom, [H]", "bond_dissociation_enthalpy_kcal_per_mol": 103.0}
{"bond": "C-H", "radicals_formed": "O=C(Cc1ccc([N+](=O)[O-])cc1)OCC1[CH]O1 + hydrogen atom, [H]", "bond_dissociation_enthalpy_kcal_per_mol": 104.3}